# Conformers, computed (gas phase, atoms numbered as in the SMILES, hydrogens last, ±0.004 eV)

## C[C@@H]1CO[C@H]2CCO[C@@H](C(C)(C)C)C[C@H]2[C@@]1(C)[Si](C)(C)C

conformer  shape                                                                                                                                             relative energy (eV)
1          O8-C9-C10-C11 -176°; C15-C16-Si18-C19 -39°; C1 on C2 equatorial; C6 on C5 equatorial; C14 on C15 axial; C17 on C16 axial; Si18 on C16 equatorial  0.000
2          O8-C9-C10-C11 65°; C15-C16-Si18-C19 -168°                                                                                                         0.139
3          O8-C9-C10-C11 69°; C15-C16-Si18-C19 -32°                                                                                                          0.156

## CC(C)(C)NS(=O)(=O)c1nc([N+](=O)[O-])nnc1C(=O)O

conformer  shape                                                                                                                                                                  relative energy (eV)
1          C1-C2-N5-S6 169°; C2-N5-S6-O7 33°; N5-S6-C9-N10 107°; N10-C11-N12-O13 129°; N16-C17-C18-O19 -123°; hydrogen bond N5-H···O19 2.13 Å                                     0.000
2          C1-C2-N5-S6 -75°; C2-N5-S6-O7 32°; N5-S6-C9-N10 119°; N10-C11-N12-O13 -119°; N16-C17-C18-O19 -163°; hydrogen bond N5-H···O19 2.01 Å; hydrogen bond O20-H···N16 1.99 Å  0.012
3          C1-C2-N5-S6 -47°; C2-N5-S6-O7 -172°; N5-S6-C9-N10 47°; N10-C11-N12-O13 136°; N16-C17-C18-O19 -79°                                                                      0.067
4          C1-C2-N5-S6 165°; C2-N5-S6-O7 26°; N5-S6-C9-N10 -13°; N10-C11-N12-O13 45°; N16-C17-C18-O19 -168°; hydrogen bond O20-H···N16 2.02 Å                                     0.133

## C[C@@H]1CC[C@@H](OC(=O)c2ncns2)C1

conformer  shape                                                 relative energy (eV)
1          C4-C5-O6-C7 -78°; C5-O6-C7-O8 0°; O6-C7-C9-N10 -3°    0.000
2          C4-C5-O6-C7 -78°; C5-O6-C7-O8 0°; O6-C7-C9-N10 -2°    0.000
3          C4-C5-O6-C7 -166°; C5-O6-C7-O8 1°; O6-C7-C9-N10 2°    0.004
4          C4-C5-O6-C7 -163°; C5-O6-C7-O8 2°; O6-C7-C9-N10 5°    0.005
5          C4-C5-O6-C7 -78°; C5-O6-C7-O8 -1°; O6-C7-C9-N10 178°  0.026

## C=CC/C(=N/O)C(F)F

conformer  shape                                                                    relative energy (eV)
1          C1-C2-C3-C4 118°; C2-C3-C4-N5 -117°; C4-N5-O6-H15 179°; C3-C4-C7-F8 27°  0.000
2          C1-C2-C3-C4 126°; C2-C3-C4-N5 -8°; C4-N5-O6-H15 179°; C3-C4-C7-F8 42°    0.004
3          C1-C2-C3-C4 -117°; C2-C3-C4-N5 99°; C4-N5-O6-H15 180°; C3-C4-C7-F8 -68°  0.011
4          C1-C2-C3-C4 121°; C2-C3-C4-N5 90°; C4-N5-O6-H15 180°; C3-C4-C7-F8 40°    0.019
5          C1-C2-C3-C4 16°; C2-C3-C4-N5 -98°; C4-N5-O6-H15 -179°; C3-C4-C7-F8 -20°  0.030

## COCOC(=O)CCN

conformer  shape                                                                                    relative energy (eV)
1          C1-O2-C3-O4 -75°; O2-C3-O4-C5 102°; C3-O4-C5-O6 0°; O4-C5-C7-C8 -176°; C5-C7-C8-N9 66°   0.000
2          C1-O2-C3-O4 70°; O2-C3-O4-C5 177°; C3-O4-C5-O6 0°; O4-C5-C7-C8 -177°; C5-C7-C8-N9 66°    0.018
3          C1-O2-C3-O4 75°; O2-C3-O4-C5 -103°; C3-O4-C5-O6 5°; O4-C5-C7-C8 54°; C5-C7-C8-N9 55°     0.069
4          C1-O2-C3-O4 -71°; O2-C3-O4-C5 172°; C3-O4-C5-O6 5°; O4-C5-C7-C8 54°; C5-C7-C8-N9 54°     0.080
5          C1-O2-C3-O4 70°; O2-C3-O4-C5 -177°; C3-O4-C5-O6 -1°; O4-C5-C7-C8 177°; C5-C7-C8-N9 176°  0.095

## C=C(CO/C=C\c1ccc(C#N)cc1)C(=O)O

conformer  shape                                                                                        relative energy (eV)
1          C1-C2-C3-O4 -4°; C2-C3-O4-C5 -81°; C3-O4-C5-C6 170°; C5-C6-C7-C8 -178°; C1-C2-C15-O16 179°   0.000
2          C1-C2-C3-O4 4°; C2-C3-O4-C5 -170°; C3-O4-C5-C6 -173°; C5-C6-C7-C8 -175°; C1-C2-C15-O16 179°  0.028
3          C1-C2-C3-O4 2°; C2-C3-O4-C5 82°; C3-O4-C5-C6 -163°; C5-C6-C7-C8 175°; C1-C2-C15-O16 0°       0.038
4          C1-C2-C3-O4 4°; C2-C3-O4-C5 -174°; C3-O4-C5-C6 -177°; C5-C6-C7-C8 -172°; C1-C2-C15-O16 -1°   0.070
5          C1-C2-C3-O4 114°; C2-C3-O4-C5 -174°; C3-O4-C5-C6 -160°; C5-C6-C7-C8 16°; C1-C2-C15-O16 173°  0.083